Conformers, calculated (gas phase, atoms numbered as in the SMILES, hydrogens last, ±0.1 kcal/mol)

**CCCSCB(O)O**

conformer: shape | relative energy (kcal/mol)
1: C1-C2-C3-S4 180°; C2-C3-S4-C5 73°; C3-S4-C5-B6 69°; S4-C5-B6-O7 -159°; C5-B6-O7-H18 -178° | 0.00
2: C1-C2-C3-S4 179°; C2-C3-S4-C5 65°; C3-S4-C5-B6 -87°; S4-C5-B6-O7 165°; C5-B6-O7-H18 178° | 0.32
3: C1-C2-C3-S4 -178°; C2-C3-S4-C5 -65°; C3-S4-C5-B6 89°; S4-C5-B6-O7 -168°; C5-B6-O7-H18 -178° | 0.33
4: C1-C2-C3-S4 63°; C2-C3-S4-C5 70°; C3-S4-C5-B6 67°; S4-C5-B6-O7 -159°; C5-B6-O7-H18 2° | 2.37

**CCCSCC(C)(C)C**

1: C1-C2-C3-S4 180°; C2-C3-S4-C5 76°; C3-S4-C5-C6 101°; S4-C5-C6-C7 -61° | 0.00
2: C1-C2-C3-S4 -179°; C2-C3-S4-C5 179°; C3-S4-C5-C6 98°; S4-C5-C6-C7 -179° | 0.15
3: C1-C2-C3-S4 61°; C2-C3-S4-C5 68°; C3-S4-C5-C6 171°; S4-C5-C6-C7 179° | 0.25
4: C1-C2-C3-S4 -67°; C2-C3-S4-C5 179°; C3-S4-C5-C6 -99°; S4-C5-C6-C7 179° | 0.39
5: C1-C2-C3-S4 180°; C2-C3-S4-C5 -180°; C3-S4-C5-C6 -180°; S4-C5-C6-C7 180° | 0.40

**CCCSCC(C)C**

1: C1-C2-C3-S4 -59°; C2-C3-S4-C5 -58°; C3-S4-C5-C6 -60°; S4-C5-C6-C7 -59° | 0.00
2: C1-C2-C3-S4 -62°; C2-C3-S4-C5 -65°; C3-S4-C5-C6 99°; S4-C5-C6-C7 64° | 0.47
3: C1-C2-C3-S4 -64°; C2-C3-S4-C5 -172°; C3-S4-C5-C6 -70°; S4-C5-C6-C7 176° | 0.49
4: C1-C2-C3-S4 -176°; C2-C3-S4-C5 -65°; C3-S4-C5-C6 100°; S4-C5-C6-C7 -172° | 0.61
5: C1-C2-C3-S4 -178°; C2-C3-S4-C5 -70°; C3-S4-C5-C6 -173°; S4-C5-C6-C7 -172° | 0.62

**CCCSCC1CC1**

1: C1-C2-C3-S4 180°; C2-C3-S4-C5 -69°; C3-S4-C5-C6 -63°; S4-C5-C6-C7 164° | 0.00
2: C1-C2-C3-S4 -66°; C2-C3-S4-C5 -70°; C3-S4-C5-C6 -63°; S4-C5-C6-C7 165° | 0.19
3: C1-C2-C3-S4 -61°; C2-C3-S4-C5 -60°; C3-S4-C5-C6 -58°; S4-C5-C6-C7 -76° | 0.67
4: C1-C2-C3-S4 -179°; C2-C3-S4-C5 -72°; C3-S4-C5-C6 -173°; S4-C5-C6-C7 -152° | 0.69
5: C1-C2-C3-S4 -63°; C2-C3-S4-C5 -68°; C3-S4-C5-C6 -170°; S4-C5-C6-C7 -81° | 0.70

**CCCSCC1CCC1**

1: C1-C2-C3-S4 60°; C2-C3-S4-C5 58°; C3-S4-C5-C6 60°; S4-C5-C6-C7 62° | 0.00
2: C1-C2-C3-S4 178°; C2-C3-S4-C5 70°; C3-S4-C5-C6 174°; S4-C5-C6-C7 -174° | 0.43
3: C1-C2-C3-S4 -62°; C2-C3-S4-C5 -68°; C3-S4-C5-C6 -173°; S4-C5-C6-C7 -68° | 0.46
4: C1-C2-C3-S4 61°; C2-C3-S4-C5 66°; C3-S4-C5-C6 171°; S4-C5-C6-C7 -174° | 0.47
5: C1-C2-C3-S4 67°; C2-C3-S4-C5 175°; C3-S4-C5-C6 72°; S4-C5-C6-C7 64° | 0.56

**CCCSC[C@H]1CO1**

1: C1-C2-C3-S4 178°; C2-C3-S4-C5 66°; C3-S4-C5-C6 60°; S4-C5-C6-C7 -154° | 0.00
2: C1-C2-C3-S4 -177°; C2-C3-S4-C5 -69°; C3-S4-C5-C6 -67°; S4-C5-C6-C7 98° | 0.60
3: C1-C2-C3-S4 65°; C2-C3-S4-C5 175°; C3-S4-C5-C6 66°; S4-C5-C6-C7 -154° | 0.96
4: C1-C2-C3-S4 -67°; C2-C3-S4-C5 175°; C3-S4-C5-C6 64°; S4-C5-C6-C7 -153° | 1.04
5: C1-C2-C3-S4 66°; C2-C3-S4-C5 -176°; C3-S4-C5-C6 -69°; S4-C5-C6-C7 99° | 1.30